Geometry and vibrations (calculated, isolated molecules, Å, at the energy minimum)

C#C[C@@]12OC[C@H](OCCl)[C@@H]1[C@@](NO)(C(C)=O)CC[C@H]2Cl, C13H17Cl2NO4

Vibrational wavenumbers, cm⁻¹: 41, 50, 58, 73, 82, 98, 113, 120, 133, 150, 165, 182, 190, 198, 218, 261, 283, 294, 311, 318, 346, 361, 386, 411, 421, 452, 467, 513, 524, 552, 570, 601, 643, 657, 665, 682, 701, 728, 759, 783, 830, 862, 870, 920, 937, 952, 988, 993, 998, 1018, 1027, 1041, 1044, 1092, 1097, 1114, 1120, 1144, 1148, 1161, 1188, 1195, 1238, 1244, 1264, 1275, 1293, 1293, 1319, 1348, 1351, 1354, 1366, 1377, 1384, 1387, 1394, 1399, 1408, 1473, 1486, 1496, 1499, 1506, 1511, 1514, 1773, 2176, 3033, 3054, 3059, 3061, 3072, 3079, 3090, 3101, 3107, 3120, 3130, 3136, 3165, 3180, 3459, 3461, 3832
Zero-point energy: 183.8 kcal/mol
Entropy at 298.15 K (vibrations below 60 cm^-1 counted as 60): 614.0 J/(mol K)
Rotational constants (GHz): 0.362, 0.267, 0.197

37
C13H17Cl2NO4
C -0.7850 -0.2389 -2.1832
H -2.1511 -0.7275 0.7641
H -0.7527 -0.4261 4.1700
H -0.9395 1.3387 3.8980
C 0.4322 2.3507 1.6710
H -1.1275 -2.2323 -2.8596
O -2.7500 -1.5949 -0.8713
Cl 3.7917 -0.2774 0.5813
H -0.2069 -1.8930 0.8328
H -0.3027 -2.5450 -0.7886
N -2.1324 -0.4663 -0.2192
C -0.4748 -1.3938 -3.0953
H -3.5099 -1.1891 -1.2942
C 0.0447 -1.6918 -0.2099
C 2.3748 1.6536 -2.3136
H -0.4748 1.6664 -0.6692
O -0.4591 0.1551 2.2790
H 0.6207 2.4830 2.7356
O -1.1426 0.8274 -2.6236
H -0.6308 -1.0736 -4.1208
H 1.7007 -0.5296 1.5729
C -0.1455 0.8521 -0.0212
Cl -2.8819 0.1452 3.3477
H 2.7468 1.9363 -3.2672
C -1.0909 0.3427 3.4868
C 2.0110 -0.3818 0.5422
H -1.6136 1.6218 1.3876
H 2.0527 -2.4516 0.0167
H 0.0936 3.3003 1.2488
C -0.7198 -0.4338 -0.6339
H 0.5542 -1.7265 -2.9692
H 1.8813 -1.3609 -1.3476
C 1.9615 1.3498 -1.2239
C 1.5595 -1.5412 -0.3204
O 1.6509 1.9460 1.0543
C 1.3997 0.9429 0.0679
C -0.5842 1.2628 1.3752

CC(C)(C)N1C[C@@H](N)CC1=O, C8H16N2O

Vibrational wavenumbers, cm⁻¹: 51, 90, 122, 175, 220, 237, 259, 270, 309, 329, 335, 361, 384, 419, 429, 462, 528, 593, 610, 697, 789, 839, 861, 896, 930, 941, 948, 966, 987, 1003, 1054, 1060, 1075, 1103, 1165, 1194, 1209, 1260, 1263, 1272, 1288, 1295, 1323, 1347, 1398, 1402, 1416, 1428, 1439, 1465, 1480, 1497, 1501, 1506, 1516, 1530, 1534, 1657, 1756, 3007, 3033, 3038, 3042, 3050, 3095, 3106, 3110, 3120, 3123, 3126, 3132, 3138, 3161, 3483, 3572
Zero-point energy: 151.3 kcal/mol
Entropy at 298.15 K (vibrations below 60 cm^-1 counted as 60): 436.0 J/(mol K)
Rotational constants (GHz): 1.707, 0.894, 0.739

27
C8H16N2O
H 1.7914 2.4421 0.5232
C 2.0710 0.3863 1.2007
H -0.5343 -1.8114 -1.8014
H 2.4549 0.7759 2.1414
N 2.8537 -0.7973 0.8546
H 0.0718 0.6500 2.0265
C -1.1987 -0.9471 -1.8160
H 3.8175 -0.5372 0.6884
O 0.5346 1.4894 -1.8342
H -1.1211 -2.2234 0.5918
H 2.9044 1.5268 -0.4979
C 0.6031 -0.0149 1.3377
H -2.7597 -1.6804 0.2318
H -2.2371 1.3485 0.5621
C -1.7742 -1.3517 0.5586
N 0.0949 0.1192 -0.0261
C -2.1951 0.8982 -0.4308
H 0.5196 -1.0355 1.6989
H -1.8507 1.6437 -1.1439
H -1.8732 -0.9474 1.5653
C -1.2607 -0.3106 -0.4295
C 0.8104 1.0472 -0.7339
H -0.8389 -0.2381 -2.5548
H 2.5094 -1.1891 -0.0152
C 2.0055 1.4538 0.1096
H -3.2035 0.5889 -0.7059
H -2.1950 -1.2858 -2.1011

C=Cc1cc(SC)nc2cccc(O)c12, C12H11NOS

Vibrational wavenumbers, cm⁻¹: 52, 65, 99, 117, 141, 164, 168, 238, 251, 278, 305, 333, 365, 377, 401, 467, 502, 525, 544, 579, 603, 622, 674, 690, 720, 748, 770, 823, 830, 878, 889, 917, 943, 982, 983, 989, 1012, 1022, 1043, 1084, 1104, 1164, 1172, 1231, 1262, 1296, 1325, 1339, 1355, 1373, 1394, 1425, 1463, 1464, 1479, 1499, 1553, 1598, 1632, 1665, 1673, 3061, 3149, 3160, 3163, 3167, 3194, 3197, 3217, 3217, 3245, 3831
Zero-point energy: 126.2 kcal/mol
Entropy at 298.15 K (vibrations below 60 cm^-1 counted as 60): 484.5 J/(mol K)
Rotational constants (GHz): 0.813, 0.425, 0.282

26
C12H11NOS
H 3.2421 -2.6261 -1.0192
C -0.8159 0.1861 0.2806
S 3.5267 -0.2498 -0.8334
C -0.0990 1.3128 -0.2483
N 1.2140 -1.1786 0.0949
C 1.8345 -0.1336 -0.3833
C -2.1892 0.1887 0.6467
C -0.7492 -2.1871 0.9337
C 3.8608 -1.9647 -0.4211
H 1.8114 1.9632 -0.9269
C 1.2227 1.1323 -0.5640
C -2.7993 -0.9436 1.1338
C -2.0738 -2.1376 1.2782
H -0.8681 4.3634 -1.6664
H -1.3388 3.0370 0.3084
H 0.1537 2.9906 -2.3668
H -2.5716 -3.0167 1.6614
O -2.8882 1.3523 0.5005
C -0.1046 -1.0360 0.4296
H 4.9124 -2.1260 -0.6456
C -0.6908 2.6483 -0.4610
H -0.1644 -3.0896 1.0281
H -3.7996 1.1888 0.7545
H 3.6685 -2.1426 0.6323
H -3.8464 -0.9065 1.4076
C -0.4478 3.3749 -1.5542